Distorted molecules: calculated positions (Å) and forces (eV/Å, ±0.009); atoms in the order of the SMILES, hydrogens last

N#Cc1ccc(/C(=C\Cl)C2CC2)cc1

Energy above the relaxed shape: 1.80 eV

{"atoms": ["N", "C", "C", "C", "C", "C", "C", "C", "Cl", "C", "C", "C", "C", "C", "H", "H", "H", "H", "H", "H", "H", "H", "H", "H"],
 "positions": [[2.62, 3.28, 3.86], [2.23, 2.6, 3.05], [1.59, 1.76, 1.9], [1.66, 0.41, 1.96], [1.28, -0.27, 0.87], [0.53, 0.32, -0.11], [-0.09, -0.55, -1.17], [0.03, -0.31, -2.44], [1.01, 0.87, -3.14], [-0.95, -1.76, -0.77], [-2.3, -1.59, -0.25], [-2.14, -2.2, -1.49], [0.32, 1.72, -0.07], [0.82, 2.4, 0.94], [2.35, -0.07, 2.76], [1.32, -1.44, 0.91], [-0.36, -0.97, -3.2], [-0.32, -2.43, -0.22], [-2.7, -0.44, -0.26], [-2.62, -2.11, 0.66], [-2.44, -1.6, -2.44], [-2.3, -3.29, -1.54], [-0.24, 2.11, -0.87], [0.68, 3.51, 0.92]],
 "forces": [[1.2, 1.73, 2.22], [-2.58, -3.13, -4.48], [0.7, 2.92, 3.4], [3.98, -0.67, 2.83], [-1.34, -4.87, -0.18], [-0.94, 0.23, -1.46], [-1.17, -0.62, 1.94], [0.04, -0.72, -2.23], [0.67, 1.04, -0.41], [2.6, 1.74, 0.39], [-2.57, 4.97, 3.94], [-0.61, -1.62, -4.77], [-0.53, -3.74, -1.47], [0.99, 3.94, 1.18], [-1.67, 0.83, -1.47], [0.18, 2.32, -0.31], [-0.21, 0.11, 0.32], [0.01, -0.9, 0.01], [0.89, -2.87, 0.05], [0.16, 0.1, -0.59], [0.5, -1.3, 1.64], [0.05, 0.73, -0.31], [-0.67, 0.9, -0.68], [0.32, -1.11, 0.43]]}

C=CBCCF

Energy above the relaxed shape: 4.34 eV

{"atoms": ["C", "C", "B", "C", "C", "F", "H", "H", "H", "H", "H", "H", "H", "H"],
 "positions": [[0.32, -1.6, -2.36], [0.65, -1.25, -1.09], [-0.23, -0.01, -0.34], [0.19, 0.49, 1.18], [-0.56, 1.53, 1.43], [-0.43, 1.69, 2.8], [-0.45, -1.08, -3.01], [0.86, -2.39, -2.72], [1.61, -1.84, -0.43], [-1.01, 0.59, -0.97], [1.34, 0.76, 1.1], [0.07, -0.54, 1.66], [-1.58, 1.32, 1.7], [-0.64, 2.36, 1.07]],
 "forces": [[-0.82, 2.03, 1.71], [-0.02, 0.89, 2.24], [3.57, -1.6, 0.12], [6.78, -8.28, -6.84], [-6.82, -3.19, 8.48], [1.84, 2.37, 4.25], [0.89, -0.67, 1.07], [1.12, -1.98, -1.72], [-3.07, 1.66, -2.24], [-0.68, 0.05, -0.39], [-2.08, -0.81, 0.31], [-0.01, 1.93, 0.32], [-1.45, -1.16, -2.46], [0.74, 8.76, -4.84]]}